Calculated proton affinities of CSCC(C)(C)C1CC1 (isolated molecules, 298.15 K, from a machine-learned potential, ±2 kJ/mol)

ion formed: atom, proton affinity (kJ/mol)
C[SH+]CC(C)(C)C1CC1: S, 870.8